# Bonds broken and formed (computed, isolated molecules, 298.15 K, bond dissociation enthalpies in kcal/mol, from a machine-learned potential, ±0.6 kcal/mol)

C=Cc1ccc2ccc(CC)nc2c1 + O -> C=C(O)c1ccc2ccc(CC)nc2c1 + [H][H]
Broken: C-H in C=Cc1ccc2ccc(CC)nc2c1 102.8, O-H in O 118.6
Formed: C-O in C=C(O)c1ccc2ccc(CC)nc2c1 102.3, H-H in [H][H] 104.1
ΔH = 221.4 - 206.4 = 15.0 kcal/mol